Computed geometry and vibrations (isolated molecules, Å, at the energy minimum)

CC(=O)C/C=C/c1ccccc1, C11H12O

24
CC(=O)C/C=C/c1ccccc1
H -3.020 -0.375 0.655
C 1.218 0.570 -2.205
C -1.274 1.255 2.024
H 1.533 -1.457 0.489
H 2.361 0.407 -4.011
H 0.428 -0.117 1.785
C 2.924 -1.085 -2.576
H 3.245 -2.456 -0.954
C 2.684 -1.602 -1.304
H -1.795 1.977 1.394
C -3.394 -0.154 1.654
H -3.930 -1.007 2.057
C 0.976 0.071 -0.922
H 0.645 1.419 -2.556
C 2.185 0.001 -3.025
C -0.210 0.559 1.228
O -2.091 -0.286 3.648
H 3.676 -1.533 -3.211
H -0.681 1.432 -0.605
C -2.252 0.221 2.561
H -0.836 1.766 2.881
H -4.071 0.697 1.567
C 1.718 -1.032 -0.487
C -0.039 0.726 -0.088

Frequencies (harmonic, cm-1): 21, 34, 54, 89, 141, 146, 222, 286, 318, 383, 408, 415, 503, 526, 594, 626, 630, 702, 751, 802, 830, 853, 866, 920, 931, 984, 988, 994, 1007, 1018, 1045, 1051, 1093, 1108, 1166, 1174, 1201, 1235, 1262, 1289, 1320, 1329, 1354, 1370, 1394, 1470, 1479, 1485, 1486, 1533, 1627, 1651, 1700, 1777, 3042, 3052, 3112, 3114, 3134, 3163, 3165, 3174, 3183, 3192, 3201, 3210
Zero-point energy: 5.417 eV
Entropy at 298.15 K (vibrations below 60 cm^-1 counted as 60): 451.1 J/(mol K)
Rotational constants (GHz): 2.622, 0.365, 0.347

CC(=O)C/C=C\c1ccccc1, C11H12O

24
CC(=O)C/C=C\c1ccccc1
C -1.394 0.022 0.105
H 0.611 1.206 -1.077
C 1.550 1.044 -0.555
O 0.638 2.664 0.942
C -2.785 -2.129 -0.984
C -2.765 0.111 -0.114
C -1.418 -2.222 -0.762
C -0.698 -1.144 -0.232
H 2.736 -0.722 0.031
C 0.750 -1.310 -0.029
H -3.287 1.018 0.156
H 2.815 2.785 2.196
C 1.592 1.980 0.644
H -0.893 -3.136 -1.008
C 1.720 -0.393 -0.153
H 3.727 2.148 0.800
H -4.528 -0.883 -0.831
H 2.992 1.035 1.943
H 2.373 1.322 -1.218
C 2.865 1.999 1.449
H -0.880 0.857 0.558
H 1.062 -2.321 0.208
C -3.463 -0.958 -0.664
H -3.320 -2.970 -1.402

Frequencies (harmonic, cm-1): 22, 45, 71, 103, 126, 153, 228, 296, 385, 414, 433, 467, 514, 521, 595, 625, 665, 712, 726, 778, 818, 826, 866, 890, 944, 980, 994, 999, 1012, 1017, 1047, 1052, 1074, 1108, 1173, 1184, 1208, 1215, 1259, 1274, 1301, 1332, 1367, 1395, 1439, 1473, 1477, 1483, 1491, 1535, 1624, 1650, 1690, 1770, 3038, 3046, 3116, 3128, 3143, 3165, 3166, 3172, 3184, 3194, 3205, 3212
Zero-point energy: 5.431 eV
Entropy at 298.15 K (vibrations below 60 cm^-1 counted as 60): 444.4 J/(mol K)
Rotational constants (GHz): 2.092, 0.519, 0.435